**Bond dissociation enthalpy by substituent, computed (gas phase, 298.15 K, ±1.8 kJ/mol)**

| substituent | molecule | product | bond dissociation enthalpy (kJ/mol) |
| --- | --- | --- | --- |
| fluoromethyl | CCC=C=CCF | C[CH]C=C=CCF + [H] | 361.0 |
| methyl | CC=C=CCC | C[CH]C=C=CC + [H] | 360.5 |
| trimethylsilyl | CCC=C=C[Si](C)(C)C | C[CH]C=C=C[Si](C)(C)C + [H] | 360.1 |
| methylthio | CCC=C=CSC | C[CH]C=C=CSC + [H] | 357.0 |
| chloro | CCC=C=CCl | C[CH]C=C=CCl + [H] | 356.2 |

| substituent | molecule | product | bond dissociation enthalpy (kJ/mol) |
| --- | --- | --- | --- |
| hydroxy | CC(=O)Oc1cccc(O)c1 | CC(=O)Oc1[c]ccc(O)c1 + [H] | 479.6 |
| acetamido | CC(=O)Nc1cccc(OC(C)=O)c1 | CC(=O)Nc1cc[c]c(OC(C)=O)c1 + [H] | 478.3 |
| cyano | CC(=O)Oc1cccc(C#N)c1 | CC(=O)Oc1[c]ccc(C#N)c1 + [H] | 475.7 |
| ethynyl | C#Cc1cccc(OC(C)=O)c1 | C#Cc1cc[c]c(OC(C)=O)c1 + [H] | 476.5 |
| ethyl | CCc1cccc(OC(C)=O)c1 | CCc1cc[c]c(OC(C)=O)c1 + [H] | 477.7 |

| substituent | molecule | product | bond dissociation enthalpy (kJ/mol) |
| --- | --- | --- | --- |
| cyano | CCCC#N | CC[CH]C#N + [H] | 388.5 |
| methylsulfonyl | CCCS(C)(=O)=O | CC[CH]S(C)(=O)=O + [H] | 421.0 |
| 4-methoxyphenyl | CCCc1ccc(OC)cc1 | CC[CH]c1ccc(OC)cc1 + [H] | 366.9 |
| carboxy | CCCC(=O)O | CC[CH]C(=O)O + [H] | 394.2 |
| methoxymethyl | CCCCOC | CC[CH]COC + [H] | 418.8 |